Enthalpies of homolysis, calculated (isolated molecules, 298.15 K, ±2 kJ/mol):

CP(C)C(O)CO

| bond | radicals formed | enthalpy of homolysis (kJ/mol) |
| --- | --- | --- |
| O-H | CP(C)C(O)C[O] + [H] (hydrogen atom) | 441 |
| C-H | [CH2]P(C)C(O)CO + [H] (hydrogen atom) | 408 |
| O-H | CP(C)C([O])CO + [H] (hydrogen atom) | 400 |
| C-O | [CH2]C(O)P(C)C + [OH] (hydroxyl radical) | 397 |
| C-H | CP(C)C(O)[CH]O + [H] (hydrogen atom) | 393 |
| C-O | CP(C)[CH]CO + [OH] (hydroxyl radical) | 380 |
| C-H | CP(C)[C](O)CO + [H] (hydrogen atom) | 380 |
| C-C | CP(C)[CH]O + [CH2]O | 338 |
| C-P | [CH3] (methyl radical) + C[P]C(O)CO | 314 |
| C-P | C[P]C + O[CH]CO | 280 |

C=Cc1cc2cccc(F)c2[nH]1

| bond | radicals formed | enthalpy of homolysis (kJ/mol) |
| --- | --- | --- |
| C-F | C=Cc1cc2ccc[c]c2[nH]1 + [F] (fluorine atom) | 528 |
| C-C | [CH]=C (vinyl radical) + Fc1cccc2c[c][nH]c12 | 524 |
| C-H | C=Cc1[c]c2cccc(F)c2[nH]1 + [H] (hydrogen atom) | 503 |
| C-H | C=Cc1cc2cc[c]c(F)c2[nH]1 + [H] (hydrogen atom) | 483 |
| C-H | C=Cc1cc2[c]ccc(F)c2[nH]1 + [H] (hydrogen atom) | 477 |
| C-H | C=Cc1cc2c[c]cc(F)c2[nH]1 + [H] (hydrogen atom) | 474 |
| C-H | [CH]=Cc1cc2cccc(F)c2[nH]1 + [H] (hydrogen atom) | 465 |
| C-H | C=[C]c1cc2cccc(F)c2[nH]1 + [H] (hydrogen atom) | 434 |
| N-H | C=CC1=Cc2cccc(F)c2[N]1 + [H] (hydrogen atom) | 388 |

C=C(C)NC(N)=S

| bond | radicals formed | enthalpy of homolysis (kJ/mol) |
| --- | --- | --- |
| C-H | [CH]=C(C)NC(N)=S + [H] (hydrogen atom) | 463 |
| C-C | C=[C]NC(N)=S + [CH3] (methyl radical) | 406 |
| N-H | C=C(C)NC([NH])=S + [H] (hydrogen atom) | 405 |
| C-N | C=[C]C + [NH]C(N)=S | 383 |
| C-N | C=C(C)N[C]=S + [NH2] (amino radical) | 381 |
| C-H | [CH2]C(=C)NC(N)=S + [H] (hydrogen atom) | 376 |
| N-H | C=C(C)[N]C(N)=S + [H] (hydrogen atom) | 374 |
| C-N | C=C(C)[NH] + N[C]=S | 323 |

C=CCC(O)(C[Si](C)(C)C)OC

| bond | radicals formed | enthalpy of homolysis (kJ/mol) |
| --- | --- | --- |
| C-H | [CH]=CCC(O)(C[Si](C)(C)C)OC + [H] (hydrogen atom) | 467 |
| C-H | C=[C]CC(O)(C[Si](C)(C)C)OC + [H] (hydrogen atom) | 452 |
| O-H | C=CCC([O])(C[Si](C)(C)C)OC + [H] (hydrogen atom) | 442 |
| C-C | [CH]=C (vinyl radical) + [CH2]C(O)(C[Si](C)(C)C)OC | 430 |
| C-H | [CH2][Si](C)(C)CC(O)(CC=C)OC + [H] (hydrogen atom) | 424 |
| C-O | C=CC[C](C[Si](C)(C)C)OC + [OH] (hydroxyl radical) | 418 |
| C-H | C=CCC(O)([CH][Si](C)(C)C)OC + [H] (hydrogen atom) | 411 |
| C-H | [CH2]OC(O)(CC=C)C[Si](C)(C)C + [H] (hydrogen atom) | 403 |
| C-Si | C=CCC(O)(C[Si](C)C)OC + [CH3] (methyl radical) | 385 |
| C-Si | [CH2]C(O)(CC=C)OC + C[Si](C)C | 382 |
| C-O | C=CC[C](O)C[Si](C)(C)C + C[O] (methoxy radical) | 369 |
| C-C | C=CC[C](O)OC + [CH2][Si](C)(C)C | 362 |
| C-H | C=C[CH]C(O)(C[Si](C)(C)C)OC + [H] (hydrogen atom) | 361 |
| C-O | C=CCC([O])(O)C[Si](C)(C)C + [CH3] (methyl radical) | 346 |
| C-C | [CH2]C=C (allyl radical) + CO[C](O)C[Si](C)(C)C | 304 |

CC(C#N)C1CC1

| bond | radicals formed | enthalpy of homolysis (kJ/mol) |
| --- | --- | --- |
| C-C | C[CH]C1CC1 + [C]#N | 493 |
| C-H | CC(C#N)C1[CH]C1 + [H] (hydrogen atom) | 456 |
| C-H | CC(C#N)[C]1CC1 + [H] (hydrogen atom) | 449 |
| C-H | [CH2]C(C#N)C1CC1 + [H] (hydrogen atom) | 433 |
| C-C | C[CH]C#N + [CH]1CC1 | 379 |
| C-H | C[C](C#N)C1CC1 + [H] (hydrogen atom) | 366 |
| C-C | [CH3] (methyl radical) + N#C[CH]C1CC1 | 330 |

CSCOC(=O)c1cccc(CO)c1

| bond | radicals formed | enthalpy of homolysis (kJ/mol) |
| --- | --- | --- |
| C-H | CSCOC(=O)c1[c]ccc(CO)c1 + [H] (hydrogen atom) | 477 |
| C-H | CSCOC(=O)c1[c]c(CO)ccc1 + [H] (hydrogen atom) | 476 |
| C-H | CSCOC(=O)c1cc[c]c(CO)c1 + [H] (hydrogen atom) | 475 |
| C-H | CSCOC(=O)c1c[c]cc(CO)c1 + [H] (hydrogen atom) | 472 |
| C-C | CSCO[C]=O + OCc1c[c]ccc1 | 448 |
| O-H | CSCOC(=O)c1cccc(C[O])c1 + [H] (hydrogen atom) | 440 |
| C-C | CSCOC(=O)c1c[c]ccc1 + [CH2]O | 414 |
| C-O | CSC[O] + O=[C]c1cccc(CO)c1 | 406 |
| C-H | [CH2]SCOC(=O)c1cccc(CO)c1 + [H] (hydrogen atom) | 398 |
| C-H | CS[CH]OC(=O)c1cccc(CO)c1 + [H] (hydrogen atom) | 393 |
| C-H | CSCOC(=O)c1cccc([CH]O)c1 + [H] (hydrogen atom) | 348 |
| C-O | [CH2]c1cccc(C(=O)OCSC)c1 + [OH] (hydroxyl radical) | 339 |
| C-O | [CH2]SC + [O]C(=O)c1cccc(CO)c1 | 337 |
| C-S | [CH3] (methyl radical) + O=C(OC[S])c1cccc(CO)c1 | 306 |
| C-S | C[S] + [CH2]OC(=O)c1cccc(CO)c1 | 299 |